Proton affinities (computed, gas phase, 298.15 K, ±0.6 kcal/mol)

**C=CCC(=O)OCc1ccccc1**

ion formed	atom	proton affinity (kcal/mol)
C=CCC(=[OH+])OCc1ccccc1	O	205.9
C=CCC(=O)[OH+]Cc1ccccc1	O	185.7

**NC(=O)C1C=C(c2ccco2)C1**

ion formed	atom	proton affinity (kcal/mol)
NC(=[OH+])C1C=C(c2ccco2)C1	O	216.0

**OC=Cc1ccc(C(F)(F)F)cc1**

ion formed	atom	proton affinity (kcal/mol)
[OH2+]C=Cc1ccc(C(F)(F)F)cc1	O	175.8